Bond strengths (calculated, isolated molecules, 298.15 K, ±1.9 kJ/mol):

CC(C=[N+]=[N-])CCF

bond,radicals formed,bond dissociation enthalpy (kJ/mol)
C-C,methyl radical ([CH3]) + [N-]=[N+]=C[CH]CCF,265.2
C-C,C[CH]CCF + [CH]=[N+]=[N-],355.3
C-C,C[CH]C=[N+]=[N-] + [CH2]CF,265.6
C-C,[CH2]C(C)C=[N+]=[N-] + [CH2]F,387.7
C-F,[CH2]CC(C)C=[N+]=[N-] + fluorine atom ([F]),474.3
C-H,[CH2]C(C=[N+]=[N-])CCF + hydrogen atom ([H]),426.4
C-H,C[C](C=[N+]=[N-])CCF + hydrogen atom ([H]),298.0
C-H,CC([C]=[N+]=[N-])CCF + hydrogen atom ([H]),396.9
C-H,CC([CH]CF)C=[N+]=[N-] + hydrogen atom ([H]),419.6
C-H,CC(C=[N+]=[N-])C[CH]F + hydrogen atom ([H]),417.6

C=CC=NSC

bond,radicals formed,bond dissociation enthalpy (kJ/mol)
C-C,vinyl radical ([CH]=C) + [CH]=NSC,443.8
N-S,C=CC=[N] + C[S],249.2
C-S,C=CC=N[S] + methyl radical ([CH3]),271.7
C-H,[CH]=CC=NSC + hydrogen atom ([H]),468.3
C-H,C=[C]C=NSC + hydrogen atom ([H]),415.7
C-H,C=C[C]=NSC + hydrogen atom ([H]),409.4
C-H,[CH2]SN=CC=C + hydrogen atom ([H]),393.2

C#Cc1ccc(S)o1

bond,radicals formed,bond dissociation enthalpy (kJ/mol)
C-C,[C]#C + Sc1cc[c]o1,610.9
C-S,C#Cc1cc[c]o1 + sulfanyl radical ([SH]),395.8
C-H,[C]#Cc1ccc(S)o1 + hydrogen atom ([H]),515.2
C-H,C#Cc1[c]cc(S)o1 + hydrogen atom ([H]),503.5
C-H,C#Cc1c[c]c(S)o1 + hydrogen atom ([H]),504.2
S-H,C#Cc1ccc([S])o1 + hydrogen atom ([H]),302.0

CC1CC(S(C)(=O)=O)S1

bond,radicals formed,bond dissociation enthalpy (kJ/mol)
C-C,methyl radical ([CH3]) + CS(=O)(=O)C1C[CH]S1,367.9
C-S,CC1C[CH]S1 + C[S](=O)=O,281.1
C-S,CC1CC([S](=O)=O)S1 + methyl radical ([CH3]),301.9
C-H,[CH2]C1CC(S(C)(=O)=O)S1 + hydrogen atom ([H]),416.6
C-H,C[C]1CC(S(C)(=O)=O)S1 + hydrogen atom ([H]),394.9
C-H,CC1[CH]C(S(C)(=O)=O)S1 + hydrogen atom ([H]),420.1
C-H,CC1C[C](S(C)(=O)=O)S1 + hydrogen atom ([H]),389.2
C-H,[CH2]S(=O)(=O)C1CC(C)S1 + hydrogen atom ([H]),437.7

CC1C2C=CC=CC12

bond,radicals formed,bond dissociation enthalpy (kJ/mol)
C-C,methyl radical ([CH3]) + [CH]1C2C=CC=CC12,413.6
C-H,[CH2]C1C2C=CC=CC12 + hydrogen atom ([H]),409.3
C-H,C[C]1C2C=CC=CC12 + hydrogen atom ([H]),438.5
C-H,CC1[C]2C=CC=CC21 + hydrogen atom ([H]),430.3
C-H,CC1C2[C]=CC=CC12 + hydrogen atom ([H]),458.8
C-H,CC1C2C=[C]C=CC12 + hydrogen atom ([H]),467.8

O=C(O)CC=NCCl

bond,radicals formed,bond dissociation enthalpy (kJ/mol)
C-O,O=[C]CC=NCCl + hydroxyl radical ([OH]),459.2
C-C,O=[C]O + [CH2]C=NCCl,326.3
C-C,[CH2]C(=O)O + [CH]=NCCl,364.0
C-N,[N]=CCC(=O)O + [CH2]Cl,307.0
C-Cl,[CH2]N=CCC(=O)O + chlorine atom ([Cl]),299.6
O-H,[O]C(=O)CC=NCCl + hydrogen atom ([H]),464.3
C-H,O=C(O)[CH]C=NCCl + hydrogen atom ([H]),363.4
C-H,O=C(O)C[C]=NCCl + hydrogen atom ([H]),416.5
C-H,O=C(O)CC=N[CH]Cl + hydrogen atom ([H]),356.2